# Computed reaction thermochemistry (isolated molecules, 298.15 K, ±1 kcal/mol)

reaction                                                                                                          ΔH (kcal/mol)
CC(=O)NC1CCC(c2ccccc2)C1=O + O[N+](=O)[O-] (nitric acid) -> CC(=O)NC1CCC(c2ccccc2[N+](=O)[O-])C1=O + O (water)    -29.5
CC(=O)NC1CCC(c2ccccc2)C1=O + O[N+](=O)[O-] (nitric acid) -> CC(=O)NC1CCC(c2ccc([N+](=O)[O-])cc2)C1=O + O (water)  -30.4